A relaxed molecule: computed positions (Å); atoms in the order of the SMILES, hydrogens last

## CC(=O)O[C@H]1C(=O)OC[C@@H]1c1ccncc1

27
CC(=O)O[C@H]1C(=O)OC[C@@H]1c1ccncc1
C -3.63 0.01 -1.44
C -2.64 -0.28 -0.36
O -2.78 -0.07 0.81
O -1.51 -0.83 -0.89
C -0.52 -1.26 0.02
C -0.33 -2.77 -0.08
O -1.15 -3.60 -0.31
O 0.98 -3.05 0.14
C 1.71 -1.82 0.36
C 0.86 -0.73 -0.30
C 1.20 0.65 0.18
C 0.38 1.42 0.99
C 0.81 2.68 1.40
N 1.98 3.22 1.05
C 2.76 2.48 0.26
C 2.43 1.22 -0.20
H -3.18 0.65 -2.19
H -3.91 -0.93 -1.92
H -4.51 0.48 -1.00
H -0.83 -1.03 1.04
H 1.80 -1.66 1.43
H 2.69 -1.94 -0.09
H 1.00 -0.79 -1.38
H -0.59 1.06 1.31
H 0.18 3.28 2.03
H 3.71 2.93 -0.02
H 3.11 0.68 -0.85

Bonds of each atom but hydrogen, with their lengths:
C1: C2 1.49, H17 1.08, H18 1.09, H19 1.09
C2: C1 1.49, O3 1.20, O4 1.36
O3: C2 1.20
O4: C2 1.36, C5 1.41
C5: O4 1.41, C6 1.53, C10 1.51, H20 1.09
C6: C5 1.53, O7 1.19, O8 1.36
O7: C6 1.19
O8: C6 1.36, C9 1.45
C9: O8 1.45, C10 1.53, H21 1.09, H22 1.09
C10: C5 1.51, C9 1.53, C11 1.50, H23 1.09
C11: C10 1.50, C12 1.39, C16 1.41
C12: C11 1.39, C13 1.39, H24 1.08
C13: C12 1.39, N14 1.34, H25 1.07
N14: C13 1.34, C15 1.33
C15: N14 1.33, C16 1.38, H26 1.09
C16: C11 1.41, C15 1.38, H27 1.08